Conformers of CC(C)(C)N(C(=O)O)S(=O)(=O)c1n[nH]c(C(N)=O)n1 (computed, isolated molecules, atoms numbered as in the SMILES, hydrogens last, from a machine-learned potential, ±0.1 kcal/mol)

conformer	shape	energy above the lowest (kcal/mol)
1	C1-C2-N5-C6 -148°; C2-N5-C6-O7 -44°; N5-C6-O8-H29 -1°; C2-N5-S9-O10 155°; N5-S9-C12-N13 130°; hydrogen bond O8-H···N19 1.92 Å	0.00
2	C1-C2-N5-C6 -175°; C2-N5-C6-O7 -7°; N5-C6-O8-H29 11°; C2-N5-S9-O10 -47°; N5-S9-C12-N13 -115°; hydrogen bond O8-H···O11 1.64 Å	0.88
3	C1-C2-N5-C6 -48°; C2-N5-C6-O7 -20°; N5-C6-O8-H29 13°; C2-N5-S9-O10 -164°; N5-S9-C12-N13 -124°; hydrogen bond O8-H···O10 1.74 Å	1.11
4	C1-C2-N5-C6 152°; C2-N5-C6-O7 35°; N5-C6-O8-H29 -172°; C2-N5-S9-O10 -13°; N5-S9-C12-N13 -9°	1.20
5	C1-C2-N5-C6 -74°; C2-N5-C6-O7 13°; N5-C6-O8-H29 -16°; C2-N5-S9-O10 -40°; N5-S9-C12-N13 42°; hydrogen bond O8-H···O11 1.70 Å	1.48